Electron affinities of radicals (calculated, isolated molecules, 298.15 K, machine-learned potential, ±0.02 eV)

radical,anion,electron affinity (eV)
[O]c1ccc(Br)cc1,[O-]c1ccc(Br)cc1,2.552
[O]c1ccc(C(F)(F)F)cc1,[O-]c1ccc(C(F)(F)F)cc1,2.907